# Isomers (computed, isolated molecules, 298.15 K)

## C11H16O4 (±0.2 kcal/mol)

isomer	ΔH relative to the lowest isomer listed (kcal/mol)
C=C[C@@H](C[C@@H](C=C)OC(C)=O)OC(C)=O	2.0
C=C[C@H](C[C@@H](C=C)OC(C)=O)OC(C)=O	0.0

## C11H10F3NO2 (±0.3 kcal/mol)

isomer	ΔH relative to the lowest isomer listed (kcal/mol)
CC(=O)OC/N=C\c1ccc(C(F)(F)F)cc1	6.5
CC(=O)OC/N=C/c1ccc(C(F)(F)F)cc1	0.0

## C7H14N2O (±0.2 kcal/mol)

isomer	ΔH relative to the lowest isomer listed (kcal/mol)
C=C[C@H](N)O/C=C\N(C)C	0.5
C=C[C@H](N)O/C=C/N(C)C	0.0

## C7H10N4O2 (±0.6 kcal/mol)

isomer	ΔH relative to the lowest isomer listed (kcal/mol)
Cc1cnnc([N+](=O)[O-])c1N(C)C	128.4
O/N=C/CO[C@H]1CCc2nn[nH]c21	105.1
CCn1cnc2c1NC[C@H]2[N+](=O)[O-]	103.5
CC(=O)Nc1[nH]ncc1C/C=N\O	59.8
CC(C)OC(=O)c1nncc(N)n1	40.1
Cc1nncc(N(C)CC(=O)O)n1	38.1
CC(=O)Oc1cc(CN)nc(N)n1	8.2
CCc1cc(C(N)=O)nn1C(N)=O	0.0

## C15H16O2 (±0.3 kcal/mol)

isomer	ΔH relative to the lowest isomer listed (kcal/mol)
C=C(CO/C=C/C#CC)c1ccc(OC)cc1	0.4
C=C(CO/C=C\C#CC)c1ccc(OC)cc1	0.0

## C8H14N2O2 (±0.2 kcal/mol)

isomer	ΔH relative to the lowest isomer listed (kcal/mol)
C=CC/N=C(/CNC(C)=O)OC	2.0
C=CC/N=C(\CNC(C)=O)OC	0.0

## C13H13FN2 (±0.3 kcal/mol)

isomer	ΔH relative to the lowest isomer listed (kcal/mol)
C=C[C@H](N/C=C\CC#N)c1ccc(F)cc1	1.5
C=C[C@H](N/C=C/CC#N)c1ccc(F)cc1	0.0

## C17H30 (±0.3 kcal/mol)

isomer	ΔH relative to the lowest isomer listed (kcal/mol)
C1CC[C@H]2CCCCC[C@@]23CCCC[C@H]3CC1	2.8
C1CC[C@H]2CCCCC[C@]23CCCC[C@H]3CC1	2.0
C1CC[C@H]2CCCCC[C@]23CCCC[C@@H]3CC1	0.6
C1CC[C@H]2CCCCC[C@@]23CCCC[C@@H]3CC1	0.0